Conformers (calculated, isolated molecules, atoms numbered as in the SMILES, hydrogens last, machine-learned potential, ±0.4 kJ/mol)

N#Cc1ccc(/C=N/CCl)cc1

conformer: shape | energy above the lowest (kJ/mol)
1: C5-C6-C7-N8 -179°; C7-N8-C9-Cl10 114° | 0.0
2: C5-C6-C7-N8 1°; C7-N8-C9-Cl10 179° | 9.0

C[C@@H](Oc1ccncc1S)[C@@H]1CSCC[C@@H]2CCCC[C@H]21

1: C1-C2-O3-C4 -90°; C2-O3-C4-C5 14°; C8-C9-S10-H29 -179°; C1-C2-C11-C12 -51° | 0.0
2: C1-C2-O3-C4 -162°; C2-O3-C4-C5 8°; C8-C9-S10-H29 170°; C1-C2-C11-C12 88° | 4.5
3: C1-C2-O3-C4 -164°; C2-O3-C4-C5 11°; C8-C9-S10-H29 173°; C1-C2-C11-C12 58°; C15 on C16 equatorial; C11 on C21 equatorial | 5.2
4: C1-C2-O3-C4 -81°; C2-O3-C4-C5 -4°; C8-C9-S10-H29 169°; C1-C2-C11-C12 -179° | 5.3
5: C1-C2-O3-C4 -160°; C2-O3-C4-C5 4°; C8-C9-S10-H29 -1°; C1-C2-C11-C12 90° | 5.3

C[C@@H](Oc1ccncc1S)[C@@H]1CSCC[C@H]2CCCC[C@H]21

1: C1-C2-O3-C4 -77°; C2-O3-C4-C5 -4°; C8-C9-S10-H29 163°; C1-C2-C11-C12 60°; C15 on C16 axial; C11 on C21 equatorial | 0.0
2: C1-C2-O3-C4 -81°; C2-O3-C4-C5 -1°; C8-C9-S10-H29 -179°; C1-C2-C11-C12 -178°; C15 on C16 axial; C11 on C21 equatorial | 1.6
3: C1-C2-O3-C4 -61°; C2-O3-C4-C5 105°; C8-C9-S10-H29 155°; C1-C2-C11-C12 -68°; C15 on C16 axial; C11 on C21 equatorial | 5.7
4: C1-C2-O3-C4 -157°; C2-O3-C4-C5 -115°; C8-C9-S10-H29 -152°; C1-C2-C11-C12 -75°; C15 on C16 axial; C11 on C21 equatorial | 7.9

C[C@@H](Oc1ccncc1S)[C@H]1CSCC[C@@H]2CCCC[C@@H]21

1: C1-C2-O3-C4 -164°; C2-O3-C4-C5 12°; C8-C9-S10-H29 162°; C1-C2-C11-C12 -54°; C15 on C16 axial; C11 on C21 equatorial | 0.0
2: C1-C2-O3-C4 -90°; C2-O3-C4-C5 11°; C8-C9-S10-H29 164°; C1-C2-C11-C12 53°; C15 on C16 axial; C11 on C21 equatorial | 0.1
3: C1-C2-O3-C4 -161°; C2-O3-C4-C5 8°; C8-C9-S10-H29 -2°; C1-C2-C11-C12 -54°; C15 on C16 axial; C11 on C21 equatorial | 0.1
4: C1-C2-O3-C4 -81°; C2-O3-C4-C5 -1°; C8-C9-S10-H29 158°; C1-C2-C11-C12 57°; C15 on C16 axial; C11 on C21 equatorial | 7.2